**Deprotonation enthalpies (computed, gas phase, 298.15 K, ±0.5 kcal/mol)**

**CCc1c[nH]c(C)c1**

ion formed: atom | deprotonation enthalpy (kcal/mol)
- CCc1c[n-]c(C)c1: N | 359.2

**CCc1cc(O)ncn1**

- CCc1cc([O-])ncn1: O | 338.8